# Conformers of C#C[C@H]1S[C@]2(C(=O)O)[C@@H]([C@@H]1/C=N\O)[C@@H](F)N[C@H]2N, computed (gas phase, atoms numbered as in the SMILES, hydrogens last, ±0.4 kJ/mol)

{"conformer": "1", "shape": "S4-C5-C6-O7 -71°; C5-C6-O8-H21 8°; C9-C10-C11-N12 77°; C11-N12-O13-H25 179°; N16-C17-N18-H29 -25°; hydrogen bond O8-H···N18 1.70 Å", "energy_above_the_lowest_kj_per_mol": 0.00}
{"conformer": "2", "shape": "S4-C5-C6-O7 -71°; C5-C6-O8-H21 -178°; C9-C10-C11-N12 79°; C11-N12-O13-H25 179°; N16-C17-N18-H29 -169°", "energy_above_the_lowest_kj_per_mol": 3.98}
{"conformer": "3", "shape": "S4-C5-C6-O7 -78°; C5-C6-O8-H21 10°; C9-C10-C11-N12 146°; C11-N12-O13-H25 -180°; N16-C17-N18-H29 -7°; hydrogen bond O8-H···N18 1.73 Å", "energy_above_the_lowest_kj_per_mol": 7.04}
{"conformer": "4", "shape": "S4-C5-C6-O7 -47°; C5-C6-O8-H21 178°; C9-C10-C11-N12 79°; C11-N12-O13-H25 178°; N16-C17-N18-H29 -70°", "energy_above_the_lowest_kj_per_mol": 7.41}